## Proton affinities of NC(=O)CNC(=O)CF, calculated (gas phase, 298.15 K, ±0.5 kcal/mol)

ion formed	atom	proton affinity (kcal/mol)
NC(=O)CNC(=[OH+])CF	O	214.9
NC(=[OH+])CNC(=O)CF	O	214.8